## Acidities (computed, isolated molecules, 298.15 K, from a machine-learned potential, ±2 kJ/mol)

### CC(C)c1ccnc(C(=O)O)c1

ion formed: atom, deprotonation enthalpy (kJ/mol)
CC(C)c1ccnc(C(=O)[O-])c1: O, 1446.8

### Cc1ccc(N)cc1

Cc1ccc([NH-])cc1: N, 1543.2

### COP(=O)(CC(O)COC(C)=O)OC

COP(=O)(CC([O-])COC(C)=O)OC: O, 1509.8
[CH2-]C(=O)OCC(O)CP(=O)(OC)OC: C, 1512.0

### COc1csc(C(=O)O)n1

COc1csc(C(=O)[O-])n1: O, 1397.5

### CC(=O)N1C=CC=CC1

[CH2-]C(=O)N1C=CC=CC1: C, 1526.8

### OB(O)c1ccc(CF)cc1

[O-]B(O)c1ccc(CF)cc1: O, 1460.2